Calculated isomers (gas phase, 298.15 K)

C11H13NO (±1 kJ/mol)

| isomer | relative enthalpy (kJ/mol) |
| --- | --- |
| Cc1ccc([C@@H](C=O)/C=C/N)cc1 | 12 |
| Cc1ccc([C@@H](C=O)/C=C\N)cc1 | 0 |

C12H15N (±1 kJ/mol)

| isomer | relative enthalpy (kJ/mol) |
| --- | --- |
| C=C(C)/C=C(/C)c1ccc(N)cc1 | 1 |
| C=C(C)/C=C(\C)c1ccc(N)cc1 | 0 |

C8H16O2Si (±0.9 kJ/mol)

| isomer | relative enthalpy (kJ/mol) |
| --- | --- |
| C[Si](C)(C)/C=C\OC[C@@H]1CO1 | 4 |
| C[Si](C)(C)/C=C/OC[C@@H]1CO1 | 0 |

C7H15F3O3Si (±3 kJ/mol)

| isomer | relative enthalpy (kJ/mol) |
| --- | --- |
| C[Si](C)(C)COCOCOC(F)(F)F | 23 |
| CO[C@@](O)(COC(F)(F)F)[Si](C)(C)C | 0 |